## Calculated conformers (isolated molecules, atoms numbered as in the SMILES, hydrogens last, ±0.1 kcal/mol)

### CO/C=C/C(=O)CC(N)=O

conformer	shape	ΔE (kcal/mol)
1	C1-O2-C3-C4 0°; C3-C4-C5-O6 0°; C4-C5-C7-C8 135°; C5-C7-C8-N9 44°; C7-C8-N9-H18 -173°; hydrogen bond N9-H···O6 2.00 Å	0.00
2	C1-O2-C3-C4 0°; C3-C4-C5-O6 -169°; C4-C5-C7-C8 -87°; C5-C7-C8-N9 -64°; C7-C8-N9-H18 171°	0.06
3	C1-O2-C3-C4 0°; C3-C4-C5-O6 178°; C4-C5-C7-C8 -166°; C5-C7-C8-N9 -23°; C7-C8-N9-H18 14°; hydrogen bond N9-H···O6 1.92 Å	0.63

### CO/C=C\C(=O)CC(N)=O

conformer	shape	ΔE (kcal/mol)
1	C1-O2-C3-C4 178°; C3-C4-C5-O6 177°; C4-C5-C7-C8 -174°; C5-C7-C8-N9 -14°; C7-C8-N9-H18 12°; hydrogen bond N9-H···O6 1.91 Å	0.00
2	C1-O2-C3-C4 174°; C3-C4-C5-O6 -164°; C4-C5-C7-C8 -99°; C5-C7-C8-N9 -46°; C7-C8-N9-H18 -179°; hydrogen bond N9-H···O6 2.24 Å	0.52
3	C1-O2-C3-C4 170°; C3-C4-C5-O6 -163°; C4-C5-C7-C8 -92°; C5-C7-C8-N9 -40°; C7-C8-N9-H18 -6°	0.52
4	C1-O2-C3-C4 153°; C3-C4-C5-O6 -175°; C4-C5-C7-C8 -85°; C5-C7-C8-N9 -60°; C7-C8-N9-H18 173°	0.65

### CO/C=C/C(=O)C[C@H]1CO1

conformer	shape	ΔE (kcal/mol)
1	C1-O2-C3-C4 0°; C3-C4-C5-O6 0°; C4-C5-C7-C8 57°; C5-C7-C8-C9 -150°	0.00
2	C1-O2-C3-C4 -1°; C3-C4-C5-O6 174°; C4-C5-C7-C8 84°; C5-C7-C8-C9 -156°	0.20
3	C1-O2-C3-C4 0°; C3-C4-C5-O6 -1°; C4-C5-C7-C8 179°; C5-C7-C8-C9 94°	0.57
4	C1-O2-C3-C4 -1°; C3-C4-C5-O6 179°; C4-C5-C7-C8 180°; C5-C7-C8-C9 94°	0.71
5	C1-O2-C3-C4 1°; C3-C4-C5-O6 5°; C4-C5-C7-C8 -82°; C5-C7-C8-C9 -24°	1.00

### CO/C=C\C(=O)C[C@H]1CO1

conformer	shape	ΔE (kcal/mol)
1	C1-O2-C3-C4 178°; C3-C4-C5-O6 -180°; C4-C5-C7-C8 -180°; C5-C7-C8-C9 96°	0.00
2	C1-O2-C3-C4 -177°; C3-C4-C5-O6 178°; C4-C5-C7-C8 179°; C5-C7-C8-C9 94°	0.03
3	C1-O2-C3-C4 153°; C3-C4-C5-O6 -171°; C4-C5-C7-C8 -86°; C5-C7-C8-C9 -35°	0.54
4	C1-O2-C3-C4 175°; C3-C4-C5-O6 -180°; C4-C5-C7-C8 79°; C5-C7-C8-C9 90°	0.62

### CO/C=C/C(=O)CCC(=O)O

conformer	shape	ΔE (kcal/mol)
1	C1-O2-C3-C4 0°; C3-C4-C5-O6 0°; C4-C5-C7-C8 173°; C5-C7-C8-C9 -68°; C7-C8-C9-O10 -18°	0.00
2	C1-O2-C3-C4 0°; C3-C4-C5-O6 -179°; C4-C5-C7-C8 -176°; C5-C7-C8-C9 68°; C7-C8-C9-O10 20°	0.20
3	C1-O2-C3-C4 -1°; C3-C4-C5-O6 0°; C4-C5-C7-C8 -170°; C5-C7-C8-C9 -79°; C7-C8-C9-O10 -111°; hydrogen bond O11-H···O6 1.78 Å	0.88
4	C1-O2-C3-C4 0°; C3-C4-C5-O6 1°; C4-C5-C7-C8 -179°; C5-C7-C8-C9 62°; C7-C8-C9-O10 -154°	1.44

### CO/C=C\C(=O)CCC(=O)O

conformer	shape	ΔE (kcal/mol)
1	C1-O2-C3-C4 174°; C3-C4-C5-O6 178°; C4-C5-C7-C8 -177°; C5-C7-C8-C9 68°; C7-C8-C9-O10 23°	0.00
2	C1-O2-C3-C4 -180°; C3-C4-C5-O6 179°; C4-C5-C7-C8 -179°; C5-C7-C8-C9 180°; C7-C8-C9-O10 0°	0.50
3	C1-O2-C3-C4 -175°; C3-C4-C5-O6 -180°; C4-C5-C7-C8 -180°; C5-C7-C8-C9 -61°; C7-C8-C9-O10 153°	1.34
4	C1-O2-C3-C4 176°; C3-C4-C5-O6 -180°; C4-C5-C7-C8 -178°; C5-C7-C8-C9 179°; C7-C8-C9-O10 -93°	1.57